Relaxed molecules: calculated positions (Å); atoms in the order of the SMILES, hydrogens last

16
C7H7NO
O -2.295 -0.435 -1.943
N -2.509 -1.250 -0.827
C -1.593 -1.146 0.065
C -0.366 -0.348 0.153
C 0.089 0.565 -0.809
C 1.271 1.263 -0.598
C 2.017 1.070 0.560
C 1.575 0.166 1.519
C 0.395 -0.532 1.315
H -3.060 -0.641 -2.485
H -1.792 -1.792 0.911
H -0.477 0.725 -1.710
H 1.611 1.965 -1.345
H 2.935 1.618 0.712
H 2.147 0.005 2.421
H 0.051 -1.234 2.063

SMILES: O/N=C\c1ccccc1

---

27
C7H15NO3S
C 0.926 -0.314 2.872
S 1.875 0.461 1.611
O 1.742 1.874 1.745
O 3.156 -0.150 1.555
O 1.128 -0.008 0.304
C -0.034 0.760 -0.134
C 0.392 1.725 -1.224
C 0.543 0.848 -2.485
C -0.213 -0.467 -2.179
C -0.951 -0.216 -0.858
C -1.303 -1.469 -0.084
N -2.000 -1.122 1.158
H 1.308 0.047 3.822
H 1.062 -1.388 2.784
H -0.121 -0.051 2.741
H -0.490 1.237 0.731
H -0.405 2.457 -1.355
H 1.294 2.263 -0.948
H 1.591 0.645 -2.691
H 0.135 1.352 -3.360
H 0.495 -1.285 -2.040
H -0.895 -0.757 -2.976
H -1.870 0.342 -1.064
H -1.882 -2.133 -0.735
H -0.383 -1.992 0.177
H -2.204 -1.959 1.689
H -2.895 -0.701 0.943

SMILES: CS(=O)(=O)O[C@H]1CCC[C@H]1CN